**Enthalpies of homolysis, calculated (gas phase, 298.15 K, ±0.02 eV)**

CSc1cncc([N+](=O)[O-])c1:

bond: radicals formed, enthalpy of homolysis (eV)
- C-S: [CH3] + O=[N+]([O-])c1cncc([S])c1, 3.032
- C-S: C[S] + O=[N+]([O-])c1c[c]cnc1, 3.792
- C-H: [CH2]Sc1cncc([N+](=O)[O-])c1 + [H], 4.121
- C-H: CSc1[c]ncc([N+](=O)[O-])c1 + [H], 4.663
- C-H: CSc1cn[c]c([N+](=O)[O-])c1 + [H], 4.782
- C-H: CSc1[c]c([N+](=O)[O-])cnc1 + [H], 4.977
- C-N: CSc1c[c]cnc1 + O=[N+][O-], 3.116

Cc1cncc(-c2ccccc2)c1:

- C-C: [CH3] + [c]1cncc(-c2ccccc2)c1, 4.501
- C-C: Cc1c[c]cnc1 + [c]1ccccc1, 5.119
- C-H: [CH2]c1cncc(-c2ccccc2)c1 + [H], 3.898
- C-H: Cc1[c]ncc(-c2ccccc2)c1 + [H], 4.643
- C-H: Cc1cn[c]c(-c2ccccc2)c1 + [H], 4.626
- C-H: Cc1cncc(-c2[c]cccc2)c1 + [H], 4.884
- C-H: Cc1cncc(-c2c[c]ccc2)c1 + [H], 4.885
- C-H: Cc1cncc(-c2cc[c]cc2)c1 + [H], 4.900
- C-H: Cc1[c]c(-c2ccccc2)cnc1 + [H], 4.846